Proton affinities (calculated, isolated molecules, 298.15 K, ±0.5 kcal/mol):

**CC(=O)CN1CCCO1**

ion formed: atom, proton affinity (kcal/mol)
CC(=O)C[NH+]1CCCO1: N, 223.6
CC(=O)CN1CCC[OH+]1: O, 207.6

**CC(=O)ON1CCCO1**

CC(=O)O[NH+]1CCCO1: N, 212.1

**CCN1CCCO1**

CC[NH+]1CCCO1: N, 224.2
CCN1CCC[OH+]1: O, 198.3